## Reaction enthalpies from bond strengths (calculated, isolated molecules, 298.15 K, bond dissociation enthalpies in kcal/mol, from a machine-learned potential, ±0.6 kcal/mol)

CC(=O)Oc1cc(C(C)C)cc(C=O)n1 + [H][H] → CCC + CC(=O)Oc1cccc(C=O)n1
Broken: C-C in CC(=O)Oc1cc(C(C)C)cc(C=O)n1 102.6, H-H in [H][H] 104.1
Formed: C-H in CCC 98.4, C-H in CC(=O)Oc1cccc(C=O)n1 112.9
ΔH = 206.7 - 211.3 = -4.6 kcal/mol